# Bond dissociation enthalpies (computed, gas phase, 298.15 K, some bonds left out, from a machine-learned potential, ±0.5 kcal/mol)

## CN(C)C1CCCC(C=O)N1

bond  radicals formed                               bond dissociation enthalpy (kcal/mol)
C-H   CN(C)C1CC[CH]C(C=O)N1 + [H] (hydrogen atom)   100.3
C-H   CN(C)C1[CH]CCC(C=O)N1 + [H] (hydrogen atom)   100.1
C-H   CN(C)C1C[CH]CC(C=O)N1 + [H] (hydrogen atom)   99.4
N-H   CN(C)C1CCCC(C=O)[N]1 + [H] (hydrogen atom)    94.9
C-H   [CH2]N(C)C1CCCC(C=O)N1 + [H] (hydrogen atom)  92.0
C-H   CN(C)[C]1CCCC(C=O)N1 + [H] (hydrogen atom)    91.0
C-H   CN(C)C1CCCC([C]=O)N1 + [H] (hydrogen atom)    88.9
C-N   [CH3] (methyl radical) + C[N]C1CCCC(C=O)N1    79.1
C-C   CN(C)C1CCC[CH]N1 + [CH]=O (formyl radical)    75.9
C-N   C[N]C + O=CC1CCC[CH]N1                        75.6

## CN(C)C1CCCC(Cc2ccccc2)N1

bond  radicals formed                                     bond dissociation enthalpy (kcal/mol)
C-H   CN(C)C1CCCC(Cc2cc[c]cc2)N1 + [H] (hydrogen atom)    112.8
C-H   CN(C)C1CCCC(Cc2c[c]ccc2)N1 + [H] (hydrogen atom)    112.4
C-H   CN(C)C1CCCC(Cc2[c]cccc2)N1 + [H] (hydrogen atom)    112.4
C-C   [CH2]C1CCCC(N(C)C)N1 + [c]1ccccc1 (phenyl radical)  105.4
C-H   CN(C)C1CC[CH]C(Cc2ccccc2)N1 + [H] (hydrogen atom)   100.7
C-H   CN(C)C1[CH]CCC(Cc2ccccc2)N1 + [H] (hydrogen atom)   100.3
C-H   CN(C)C1C[CH]CC(Cc2ccccc2)N1 + [H] (hydrogen atom)   98.9
N-H   CN(C)C1CCCC(Cc2ccccc2)[N]1 + [H] (hydrogen atom)    96.4
C-H   [CH2]N(C)C1CCCC(Cc2ccccc2)N1 + [H] (hydrogen atom)  92.1
C-H   CN(C)[C]1CCCC(Cc2ccccc2)N1 + [H] (hydrogen atom)    91.2
C-H   CN(C)C1CCC[C](Cc2ccccc2)N1 + [H] (hydrogen atom)    91.2
C-H   CN(C)C1CCCC([CH]c2ccccc2)N1 + [H] (hydrogen atom)   90.8
C-N   [CH3] (methyl radical) + C[N]C1CCCC(Cc2ccccc2)N1    78.6
C-N   C[N]C + [CH]1CCCC(Cc2ccccc2)N1                      74.6
C-C   CN(C)C1CCC[CH]N1 + [CH2]c1ccccc1 (benzyl radical)   72.4

## CN(C)C1CCCC(Cl)N1

bond  radicals formed                              bond dissociation enthalpy (kcal/mol)
C-H   CN(C)C1[CH]CCC(Cl)N1 + [H] (hydrogen atom)   100.1
N-H   CN(C)C1CCCC(Cl)[N]1 + [H] (hydrogen atom)    99.9
C-H   CN(C)C1C[CH]CC(Cl)N1 + [H] (hydrogen atom)   99.7
C-H   CN(C)C1CCC[C](Cl)N1 + [H] (hydrogen atom)    95.0
C-H   CN(C)[C]1CCCC(Cl)N1 + [H] (hydrogen atom)    92.7
C-H   [CH2]N(C)C1CCCC(Cl)N1 + [H] (hydrogen atom)  91.9
C-Cl  CN(C)C1CCC[CH]N1 + [Cl] (chlorine atom)      83.5
C-N   [CH3] (methyl radical) + C[N]C1CCCC(Cl)N1    78.7
C-N   C[N]C + ClC1CCC[CH]N1                        76.3

## CN(C)C1CCCC(F)N1

bond  radicals formed                             bond dissociation enthalpy (kcal/mol)
C-F   CN(C)C1CCC[CH]N1 + [F] (fluorine atom)      114.6
C-H   CN(C)C1CC[CH]C(F)N1 + [H] (hydrogen atom)   100.7
N-H   CN(C)C1CCCC(F)[N]1 + [H] (hydrogen atom)    100.6
C-H   CN(C)C1[CH]CCC(F)N1 + [H] (hydrogen atom)   100.3
C-H   CN(C)C1C[CH]CC(F)N1 + [H] (hydrogen atom)   99.6
C-H   CN(C)C1CCC[C](F)N1 + [H] (hydrogen atom)    97.6
C-H   CN(C)[C]1CCCC(F)N1 + [H] (hydrogen atom)    92.6
C-H   [CH2]N(C)C1CCCC(F)N1 + [H] (hydrogen atom)  91.9
C-N   [CH3] (methyl radical) + C[N]C1CCCC(F)N1    78.9
C-N   C[N]C + FC1CCC[CH]N1                        76.2

## CN(C)C1CCCC(N(C)C)N1

bond  radicals formed                                 bond dissociation enthalpy (kcal/mol)
C-H   CN(C)C1[CH]CCC(N(C)C)N1 + [H] (hydrogen atom)   100.4
C-H   CN(C)C1C[CH]CC(N(C)C)N1 + [H] (hydrogen atom)   98.8
N-H   CN(C)C1CCCC(N(C)C)[N]1 + [H] (hydrogen atom)    95.3
C-H   [CH2]N(C)C1CCCC(N(C)C)N1 + [H] (hydrogen atom)  92.2
C-H   CN(C)[C]1CCCC(N(C)C)N1 + [H] (hydrogen atom)    91.0
C-N   [CH3] (methyl radical) + C[N]C1CCCC(N(C)C)N1    78.9
C-N   C[N]C + CN(C)C1CCC[CH]N1                        74.2

## CN(C)C1CCCC(O)N1

bond  radicals formed                             bond dissociation enthalpy (kcal/mol)
O-H   CN(C)C1CCCC([O])N1 + [H] (hydrogen atom)    105.7
C-H   CN(C)C1CC[CH]C(O)N1 + [H] (hydrogen atom)   100.9
C-H   CN(C)C1[CH]CCC(O)N1 + [H] (hydrogen atom)   100.6
C-H   CN(C)C1C[CH]CC(O)N1 + [H] (hydrogen atom)   98.9
N-H   CN(C)C1CCCC(O)[N]1 + [H] (hydrogen atom)    94.9
C-H   CN(C)C1CCC[C](O)N1 + [H] (hydrogen atom)    93.4
C-O   CN(C)C1CCC[CH]N1 + [OH] (hydroxyl radical)  93.2
C-H   [CH2]N(C)C1CCCC(O)N1 + [H] (hydrogen atom)  91.7
C-H   CN(C)[C]1CCCC(O)N1 + [H] (hydrogen atom)    91.2
C-N   [CH3] (methyl radical) + C[N]C1CCCC(O)N1    79.1
C-N   C[N]C + OC1CCC[CH]N1                        74.5

## CN(C)C1CCCC(S)N1

bond  radicals formed                             bond dissociation enthalpy (kcal/mol)
C-H   CN(C)C1[CH]CCC(S)N1 + [H] (hydrogen atom)   100.4
C-H   CN(C)C1C[CH]CC(S)N1 + [H] (hydrogen atom)   98.6
C-H   CN(C)C1CC[CH]C(S)N1 + [H] (hydrogen atom)   98.4
N-H   CN(C)C1CCCC(S)[N]1 + [H] (hydrogen atom)    96.2
C-H   [CH2]N(C)C1CCCC(S)N1 + [H] (hydrogen atom)  92.3
C-H   CN(C)[C]1CCCC(S)N1 + [H] (hydrogen atom)    91.0
C-H   CN(C)C1CCC[C](S)N1 + [H] (hydrogen atom)    88.2
S-H   CN(C)C1CCCC([S])N1 + [H] (hydrogen atom)    87.1
C-N   [CH3] (methyl radical) + C[N]C1CCCC(S)N1    79.0
C-N   C[N]C + SC1CCC[CH]N1                        74.7
C-S   CN(C)C1CCC[CH]N1 + [SH] (sulfanyl radical)  68.9

## CN(C)C1CCCC(c2ccccc2)N1

bond  radicals formed                                    bond dissociation enthalpy (kcal/mol)
C-H   CN(C)C1CCCC(c2cc[c]cc2)N1 + [H] (hydrogen atom)    112.7
C-H   CN(C)C1CCCC(c2[c]cccc2)N1 + [H] (hydrogen atom)    112.5
C-H   CN(C)C1CCCC(c2c[c]ccc2)N1 + [H] (hydrogen atom)    112.3
C-H   CN(C)C1CC[CH]C(c2ccccc2)N1 + [H] (hydrogen atom)   100.9
C-H   CN(C)C1[CH]CCC(c2ccccc2)N1 + [H] (hydrogen atom)   100.3
C-H   CN(C)C1C[CH]CC(c2ccccc2)N1 + [H] (hydrogen atom)   98.9
C-C   CN(C)C1CCC[CH]N1 + [c]1ccccc1 (phenyl radical)     96.3
N-H   CN(C)C1CCCC(c2ccccc2)[N]1 + [H] (hydrogen atom)    95.2
C-H   [CH2]N(C)C1CCCC(c2ccccc2)N1 + [H] (hydrogen atom)  92.2
C-H   CN(C)[C]1CCCC(c2ccccc2)N1 + [H] (hydrogen atom)    91.2
C-H   CN(C)C1CCC[C](c2ccccc2)N1 + [H] (hydrogen atom)    82.1
C-N   [CH3] (methyl radical) + C[N]C1CCCC(c2ccccc2)N1    78.4
C-N   C[N]C + [CH]1CCCC(c2ccccc2)N1                      74.7